**Computed bond strengths of CCCC(=O)NCSC (isolated molecules, 298.15 K, machine-learned potential, ±2 kJ/mol)**

bond,radicals formed,bond dissociation enthalpy (kJ/mol)
C-C,[CH3] + [CH2]CC(=O)NCSC,377.9
C-C,[CH2]C + [CH2]C(=O)NCSC,359.4
C-C,[CH2]CC + CSCN[C]=O,369.6
C-N,CCC[C]=O + CSC[NH],405.7
C-N,CCCC([NH])=O + [CH2]SC,374.1
C-S,[CH2]NC(=O)CCC + C[S],283.5
C-S,CCCC(=O)NC[S] + [CH3],314.9
C-H,[CH2]CCC(=O)NCSC + [H],425.4
C-H,C[CH]CC(=O)NCSC + [H],416.3
C-H,CC[CH]C(=O)NCSC + [H],394.7
N-H,CCCC(=O)[N]CSC + [H],450.6
C-H,CCCC(=O)N[CH]SC + [H],385.1
C-H,[CH2]SCNC(=O)CCC + [H],394.5